Bonds broken and formed (computed, isolated molecules, 298.15 K, bond dissociation enthalpies in kJ/mol, from a machine-learned potential, ±1.8 kJ/mol)

O=C1CC(F)N1 + water, O -> O=C1CC(O)N1 + hydrogen fluoride, F; broken C-F in O=C1CC(F)N1 488, O-H in water, O 496; formed C-O in O=C1CC(O)N1 414, F-H in hydrogen fluoride, F 570; ΔH 984 - 984 = 0 kJ/mol